Heats of reaction, calculated (gas phase, 298.15 K, machine-learned potential, ±0.8 kcal/mol)

| reaction | ΔH (kcal/mol) | ΔG (kcal/mol) | log10 K |
| --- | --- | --- | --- |
| CC(=O)NCN(C)C=CS + hydrogen, [H][H] ⇌ CC(=O)NCN(C)CCS | -21.0 | -11.2 | 8.2 |
| CC(=O)NCN(C)C=CS + methane, C ⇌ ethane, CC + CN(C=CS)CNC=O | 9.9 | 9.5 | -7.0 |
| CC(=O)NCN(C)C=CS + hydrogen chloride, Cl ⇌ CC(=O)NCN(C)CC(S)Cl | -6.9 | 4.6 | -3.4 |
| CC(=O)NCN(C)C=Cc1ccncc1 + methane, C ⇌ C=CN(C)CNC(C)=O + Cc1ccncc1 | 7.3 | 4.1 | -3.0 |
| CC(=O)NCN(C)C=Cc1ccncc1 + nitric acid, O[N+](=O)[O-] ⇌ CC(=O)NCN(C)C=Cc1ccnc([N+](=O)[O-])c1 + water, O | -30.3 | -28.7 | 21.0 |
| CC(=O)NCN(C)C=Cc1ccncc1 + nitric acid, O[N+](=O)[O-] ⇌ CC(=O)NCN(C)C=Cc1ccncc1[N+](=O)[O-] + water, O | -27.0 | -25.2 | 18.5 |
| CC(=O)NCN(C)C=Cc1ccncc1 + chlorine, ClCl ⇌ CC(=O)NCN(C)C=Cc1ccnc(Cl)c1 + hydrogen chloride, Cl | -31.4 | -30.7 | 22.5 |